Conformers (computed, isolated molecules, atoms numbered as in the SMILES, hydrogens last, from a machine-learned potential, ±0.004 eV)

**C=C[C@@H](CCl)O/C=C\c1ccc([N+](=O)[O-])cc1**

conformer: shape | ΔE (eV)
- 1: C1-C2-C3-C4 117°; C2-C3-C4-Cl5 -177°; C2-C3-O6-C7 70°; C3-O6-C7-C8 176°; C7-C8-C9-C10 170° | 0.000
- 2: C1-C2-C3-C4 118°; C2-C3-C4-Cl5 -177°; C2-C3-O6-C7 70°; C3-O6-C7-C8 171°; C7-C8-C9-C10 -10° | 0.000
- 3: C1-C2-C3-C4 117°; C2-C3-C4-Cl5 59°; C2-C3-O6-C7 68°; C3-O6-C7-C8 -174°; C7-C8-C9-C10 -175° | 0.010
- 4: C1-C2-C3-C4 115°; C2-C3-C4-Cl5 -71°; C2-C3-O6-C7 158°; C3-O6-C7-C8 168°; C7-C8-C9-C10 5° | 0.045
- 5: C1-C2-C3-C4 112°; C2-C3-C4-Cl5 60°; C2-C3-O6-C7 162°; C3-O6-C7-C8 157°; C7-C8-C9-C10 -3° | 0.061

**C=C[C@@H](CCl)O/C=C/c1ccco1**

- 1: C1-C2-C3-C4 109°; C2-C3-C4-Cl5 -68°; C2-C3-O6-C7 78°; C3-O6-C7-C8 -2°; C7-C8-C9-C10 -179° | 0.000
- 2: C1-C2-C3-C4 118°; C2-C3-C4-Cl5 -67°; C2-C3-O6-C7 67°; C3-O6-C7-C8 172°; C7-C8-C9-C10 179° | 0.016
- 3: C1-C2-C3-C4 118°; C2-C3-C4-Cl5 -174°; C2-C3-O6-C7 72°; C3-O6-C7-C8 173°; C7-C8-C9-C10 179° | 0.022
- 4: C1-C2-C3-C4 11°; C2-C3-C4-Cl5 -81°; C2-C3-O6-C7 157°; C3-O6-C7-C8 0°; C7-C8-C9-C10 180° | 0.039
- 5: C1-C2-C3-C4 110°; C2-C3-C4-Cl5 57°; C2-C3-O6-C7 160°; C3-O6-C7-C8 -3°; C7-C8-C9-C10 180° | 0.061

**C=C[C@@H](CCl)O/C=C\c1ccco1**

- 1: C1-C2-C3-C4 -124°; C2-C3-C4-Cl5 -67°; C2-C3-O6-C7 156°; C3-O6-C7-C8 163°; C7-C8-C9-C10 1° | 0.000
- 2: C1-C2-C3-C4 117°; C2-C3-C4-Cl5 -176°; C2-C3-O6-C7 69°; C3-O6-C7-C8 169°; C7-C8-C9-C10 -4° | 0.002
- 3: C1-C2-C3-C4 121°; C2-C3-C4-Cl5 -66°; C2-C3-O6-C7 71°; C3-O6-C7-C8 -178°; C7-C8-C9-C10 0° | 0.004
- 4: C1-C2-C3-C4 117°; C2-C3-C4-Cl5 59°; C2-C3-O6-C7 69°; C3-O6-C7-C8 176°; C7-C8-C9-C10 4° | 0.011
- 5: C1-C2-C3-C4 113°; C2-C3-C4-Cl5 -71°; C2-C3-O6-C7 159°; C3-O6-C7-C8 161°; C7-C8-C9-C10 5° | 0.031

**C=C[C@@H](CF)O/C=C\C(C)(C)C**

- 1: C1-C2-C3-C4 116°; C2-C3-C4-F5 -174°; C2-C3-O6-C7 73°; C3-O6-C7-C8 171°; C7-C8-C9-C10 62° | 0.000
- 2: C1-C2-C3-C4 116°; C2-C3-C4-F5 -174°; C2-C3-O6-C7 74°; C3-O6-C7-C8 -166°; C7-C8-C9-C10 178° | 0.002
- 3: C1-C2-C3-C4 -119°; C2-C3-C4-F5 -171°; C2-C3-O6-C7 150°; C3-O6-C7-C8 180°; C7-C8-C9-C10 16° | 0.037
- 4: C1-C2-C3-C4 116°; C2-C3-C4-F5 -174°; C2-C3-O6-C7 73°; C3-O6-C7-C8 164°; C7-C8-C9-C10 -136° | 0.043
- 5: C1-C2-C3-C4 -124°; C2-C3-C4-F5 -64°; C2-C3-O6-C7 158°; C3-O6-C7-C8 154°; C7-C8-C9-C10 -20° | 0.048

**C=C[C@@H](CF)O/C=C\C(N)=O**

- 1: C1-C2-C3-C4 117°; C2-C3-C4-F5 -177°; C2-C3-O6-C7 68°; C3-O6-C7-C8 167°; C7-C8-C9-N10 -2° | 0.000
- 2: C1-C2-C3-C4 120°; C2-C3-C4-F5 56°; C2-C3-O6-C7 69°; C3-O6-C7-C8 -173°; C7-C8-C9-N10 2° | 0.004
- 3: C1-C2-C3-C4 111°; C2-C3-C4-F5 -177°; C2-C3-O6-C7 155°; C3-O6-C7-C8 178°; C7-C8-C9-N10 -1° | 0.037
- 4: C1-C2-C3-C4 -128°; C2-C3-C4-F5 -64°; C2-C3-O6-C7 155°; C3-O6-C7-C8 164°; C7-C8-C9-N10 1° | 0.046
- 5: C1-C2-C3-C4 9°; C2-C3-C4-F5 -175°; C2-C3-O6-C7 149°; C3-O6-C7-C8 179°; C7-C8-C9-N10 -1° | 0.069

**C=C[C@@H](CF)O/C=C/CCO**

- 1: C1-C2-C3-C4 117°; C2-C3-C4-F5 -173°; C2-C3-O6-C7 73°; C3-O6-C7-C8 178°; C7-C8-C9-C10 107° | 0.000
- 2: C1-C2-C3-C4 -124°; C2-C3-C4-F5 -65°; C2-C3-O6-C7 156°; C3-O6-C7-C8 2°; C7-C8-C9-C10 -119° | 0.047
- 3: C1-C2-C3-C4 108°; C2-C3-C4-F5 53°; C2-C3-O6-C7 77°; C3-O6-C7-C8 -1°; C7-C8-C9-C10 -122° | 0.052
- 4: C1-C2-C3-C4 100°; C2-C3-C4-F5 -174°; C2-C3-O6-C7 79°; C3-O6-C7-C8 -5°; C7-C8-C9-C10 -121° | 0.063
- 5: C1-C2-C3-C4 117°; C2-C3-C4-F5 -172°; C2-C3-O6-C7 72°; C3-O6-C7-C8 176°; C7-C8-C9-C10 113° | 0.073